# Computed acidities (gas phase, 298.15 K, ±0.4 kcal/mol)

## CC(Br)CCO

| ion formed | atom | deprotonation enthalpy (kcal/mol) |
| --- | --- | --- |
| CC(Br)CC[O-] | O | 367.8 |

## CC(Br)S(C)(=O)=O

| ion formed | atom | deprotonation enthalpy (kcal/mol) |
| --- | --- | --- |
| [CH2-]S(=O)(=O)C(C)Br | C | 358.7 |
| C[C-](Br)S(C)(=O)=O | C | 359.0 |

## CC(Br)S(C)=O

| ion formed | atom | deprotonation enthalpy (kcal/mol) |
| --- | --- | --- |
| C[C-](Br)S(C)=O | C | 365.3 |
| [CH2-]S(=O)C(C)Br | C | 368.7 |